Isomers of C9H9ClS (calculated, gas phase, 298.15 K, ±2 kJ/mol)

isomer: enthalpy above the lowest of these (kJ/mol)
- C/C(S)=C/c1ccc(Cl)cc1: 0
- CCC(=S)c1ccc(Cl)cc1: 1
- SC/C=C/c1cccc(Cl)c1: 11
- SC/C=C/c1ccc(Cl)cc1: 11
- S=C(CCl)Cc1ccccc1: 15
- S[C@H]1C[C@@H]1c1ccc(Cl)cc1: 49
- CC#CC[C@H](Cl)c1cccs1: 135
- C#CC[C@H](Cl)Cc1cccs1: 141